Acidities (calculated, gas phase, 298.15 K, ±0.5 kcal/mol)

**CS(=O)(=O)CNCC(N)=O**

ion formed: atom, deprotonation enthalpy (kcal/mol)
- CS(=O)(=O)CNCC([NH-])=O: N, 350.2
- CS(=O)(=O)C[N-]CC(N)=O: N, 355.0
- [CH2-]S(=O)(=O)CNCC(N)=O: C, 357.4
- CS(=O)(=O)[CH-]NCC(N)=O: C, 362.1
- CS(=O)(=O)CN[CH-]C(N)=O: C, 362.7

**CS(=O)(=O)CNCC1CC1**

- [CH2-]S(=O)(=O)CNCC1CC1: C, 363.3
- CS(=O)(=O)[CH-]NCC1CC1: C, 368.4

**CS(=O)(=O)CNCC=O**

- CS(=O)(=O)CN[CH-]C=O: C, 348.9
- CS(=O)(=O)C[N-]CC=O: N, 358.4
- [CH2-]S(=O)(=O)CNCC=O: C, 362.8
- CS(=O)(=O)[CH-]NCC=O: C, 364.9

**CS(=O)(=O)CNCCO**

- CS(=O)(=O)C[N-]CCO: N, 357.3
- CS(=O)(=O)CNCC[O-]: O, 358.2
- [CH2-]S(=O)(=O)CNCCO: C, 359.2
- CS(=O)(=O)[CH-]NCCO: C, 361.0

**CS(=O)(=O)CNCS(C)(=O)=O**

- CS(=O)(=O)C[N-]CS(C)(=O)=O: N, 346.7
- CS(=O)(=O)[CH-]NCS(C)(=O)=O: C, 354.9
- [CH2-]S(=O)(=O)CNCS(C)(=O)=O: C, 355.5

**CSCNCC(C)=O**

- CSCN[CH-]C(C)=O: C, 358.6
- [CH2-]C(=O)CNCSC: C, 359.4